Vibrations of c1ncc2c(n1)CN(CCCc1nnon1)CS2, C10H12N6OS (calculated, gas phase, harmonic):

Vibrational wavenumbers, cm⁻¹: 16, 30, 48, 69, 91, 95, 140, 157, 241, 275, 306, 325, 349, 369, 416, 421, 423, 456, 508, 518, 552, 644, 650, 665, 692, 710, 724, 733, 755, 813, 869, 884, 907, 931, 935, 945, 973, 995, 1000, 1044, 1052, 1069, 1081, 1097, 1138, 1150, 1176, 1195, 1216, 1258, 1261, 1274, 1280, 1304, 1322, 1350, 1363, 1374, 1389, 1395, 1418, 1424, 1464, 1470, 1476, 1481, 1486, 1495, 1503, 1577, 1602, 1610, 2988, 3040, 3054, 3059, 3068, 3069, 3098, 3114, 3122, 3132, 3163, 3196
Zero-point energy: 145.1 kcal/mol
Entropy at 298.15 K (vibrations below 60 cm^-1 counted as 60): 520.8 J/(mol K)
Rotational constants (GHz): 0.809, 0.230, 0.218